Electron affinities of radicals (computed, gas phase, 298.15 K, ±0.6 kcal/mol)

radical,anion,electron affinity (kcal/mol)
[CH2]S(=O)(=O)c1cc(C#N)ccc1OC,[CH2-]S(=O)(=O)c1cc(C#N)ccc1OC,62.1